# Geometry (computed, gas phase, Å, at the energy minimum)

27
C6H11F3N5OP
H -0.439 -1.225 2.120
C -1.440 -0.834 -2.146
C 2.345 1.072 -1.414
C -1.276 -3.156 -2.095
N -1.411 1.258 -1.975
N -0.248 0.821 1.753
P 0.856 1.706 -0.568
H -1.182 2.192 3.016
C -0.247 2.084 2.471
N -0.346 0.718 -1.401
N -2.126 0.277 -2.463
H 2.361 1.435 -2.440
N -0.324 -0.620 -1.488
H -0.164 2.913 1.769
H 1.048 -0.373 0.642
H 0.587 2.149 3.188
H 1.872 0.950 1.490
C 0.950 0.668 0.951
C -0.392 -0.291 2.677
F -1.217 -3.228 -0.773
H -1.319 -0.176 3.237
O -1.928 -2.038 -2.520
F -0.041 -3.226 -2.570
F -1.963 -4.185 -2.547
H 0.441 -0.349 3.394
H 2.387 -0.016 -1.408
H 3.218 1.474 -0.899
SMILES: CN(C)C[P@@](C)n1nnc(OC(F)(F)F)n1

30
C12H14N2O2
H -1.317 -0.306 0.594
H -0.091 2.809 2.803
C -0.439 -3.377 -1.588
N 1.144 2.881 1.084
C 1.191 0.370 1.257
C 0.547 -2.479 -1.205
N -2.791 -4.084 -1.571
H 2.098 1.322 -1.321
C 1.143 1.580 0.657
H 0.779 4.846 0.502
H 2.296 -0.836 -0.222
H -0.218 -4.245 -2.190
C 1.218 1.031 -0.746
H 1.192 0.033 2.282
H 0.322 1.154 -1.354
C 0.244 -1.362 -0.425
H -3.106 -1.906 -0.092
C -1.740 -3.142 -1.175
H 1.138 4.091 2.774
C 1.318 -0.380 -0.055
C -1.079 -1.162 -0.023
O -2.469 -5.033 -2.272
C 0.935 3.057 2.504
H 0.691 3.655 -0.797
H 1.621 2.413 3.052
H -0.638 3.787 0.370
O -3.929 -3.865 -1.180
C 0.451 3.840 0.247
H 1.570 -2.648 -1.515
C -2.080 -2.046 -0.395
SMILES: CN(C)C1=C[C@@H](c2ccc([N+](=O)[O-])cc2)C1